Bond lengths and angles of O=C(O)c1nc(F)c[nH]1, calculated (isolated molecules, atoms numbered as in the SMILES, hydrogens last):

bond: length (Å)
- O1=C2: 1.202
- C2-O3: 1.334
- C2-C4: 1.473
- C4:N5: 1.323
- N5:C6: 1.345
- C6-F7: 1.319
- C6:C8: 1.372
- C8:N9: 1.371
- N9:C4: 1.347

angle: value (degrees)
- O1-C2-O3: 123.5
- O1-C2-C4: 122.5
- O3-C2-C4: 114.0
- C2-C4-N5: 125.2
- C2-C4-N9: 122.6
- N5-C4-N9: 112.2
- C4-N5-C6: 104.0
- N5-C6-F7: 120.9
- N5-C6-C8: 112.6
- F7-C6-C8: 126.5
- C6-C8-N9: 103.7
- C8-N9-C4: 107.5